Proton affinities, computed (gas phase, 298.15 K, machine-learned potential, ±2 kJ/mol)

**CN(C)c1ccc2nc(Br)[nH]c2c1**

ion formed: atom, proton affinity (kJ/mol)
CN(C)c1ccc2[nH+]c(Br)[nH]c2c1: N, 965.3
C[NH+](C)c1ccc2nc(Br)[nH]c2c1: N, 943.0

**O=C(O)C1CCCC1Cc1ccccc1**

OC(=[OH+])C1CCCC1Cc1ccccc1: O, 872.6

**CSC1CCN(C)CC1**

CSC1CC[NH+](C)CC1: N, 969.1
C[SH+]C1CCN(C)CC1: S, 861.2

**OCC1Nc2c[nH]cc21**

OCC1[NH2+]c2c[nH]cc21: N, 956.9

**CC=NC(=O)CS**

CC=[NH+]C(=O)CS: N, 897.7
CC=NC(=[OH+])CS: O, 858.3
CC=NC(=O)C[SH2+]: S, 796.3

**O=CC1COC(F)C1**

[OH+]=CC1COC(F)C1: O, 804.4
O=CC1C[OH+]C(F)C1: O, 786.6

**CN(C)CC(O)CC(=O)O**

C[NH+](C)CC(O)CC(=O)O: N, 983.0

**N#Cc1cccc2ccc(N)cc12**

N#Cc1cccc2ccc([NH3+])cc12: N, 864.2
[NH+]#Cc1cccc2ccc(N)cc12: N, 846.2